Reaction enthalpies from bond strengths, computed (gas phase, 298.15 K, bond dissociation enthalpies in kJ/mol, ±2 kJ/mol)

N#CCC1CCCC1 (cyanomethylcyclopentane) + O (water) → OCC1CCCC1 (hydroxymethylcyclopentane) + C#N (hydrogen cyanide); broken C-C in N#CCC1CCCC1 (cyanomethylcyclopentane) 508.9, O-H in O (water) 496.4; formed C-O in OCC1CCCC1 (hydroxymethylcyclopentane) 392.7, C-H in C#N (hydrogen cyanide) 528.3; ΔH 1005.3 - 921.0 = 84.3 kJ/mol

N#Cc1ccc(C2CCC(C=O)C2)cc1 + S (hydrogen sulfide) → O=CS + N#Cc1ccc(C2CCCC2)cc1 ((4-cyanophenyl)cyclopentane); broken C-C in N#Cc1ccc(C2CCC(C=O)C2)cc1 340.6, S-H in S (hydrogen sulfide) 380.5; formed C-S in O=CS 309.2, C-H in N#Cc1ccc(C2CCCC2)cc1 ((4-cyanophenyl)cyclopentane) 402.8; ΔH 721.1 - 712.0 = 9.1 kJ/mol